**Calculated vibrations (gas phase, harmonic)**

CNc1cc(/C=C/c2nnnc3nnncc23)ccn1, C12H10N8:

Frequencies (harmonic, cm-1): 12, 43, 49, 72, 87, 105, 138, 158, 168, 194, 223, 233, 250, 276, 383, 385, 419, 428, 461, 485, 507, 522, 547, 584, 587, 603, 648, 673, 726, 749, 761, 807, 810, 831, 844, 861, 883, 887, 945, 948, 962, 986, 1001, 1010, 1010, 1086, 1105, 1120, 1161, 1177, 1201, 1214, 1240, 1274, 1300, 1317, 1331, 1337, 1346, 1347, 1372, 1421, 1452, 1470, 1494, 1500, 1520, 1532, 1563, 1598, 1613, 1630, 1648, 1685, 3013, 3077, 3148, 3174, 3174, 3182, 3197, 3200, 3212, 3648
Zero-point energy: 137.7 kcal/mol
Entropy at 298.15 K (vibrations below 60 cm^-1 counted as 60): 549.5 J/(mol K)
Rotational constants (GHz): 0.943, 0.131, 0.115

CNc1cc(C/C=N/O)cs1, C7H10N2OS:

Frequencies (harmonic, cm-1): 33, 48, 98, 121, 171, 197, 246, 283, 288, 340, 347, 393, 395, 501, 529, 557, 589, 626, 672, 725, 774, 803, 851, 893, 956, 977, 999, 1060, 1097, 1147, 1160, 1169, 1205, 1242, 1258, 1278, 1322, 1419, 1438, 1461, 1476, 1493, 1506, 1529, 1550, 1610, 1703, 3002, 3049, 3090, 3100, 3122, 3142, 3220, 3246, 3597, 3846
Zero-point energy: 104.3 kcal/mol
Entropy at 298.15 K (vibrations below 60 cm^-1 counted as 60): 446.6 J/(mol K)
Rotational constants (GHz): 1.452, 0.523, 0.405

CNc1cc(Cl)c(C(N)=O)cc1C, C9H11ClN2O:

Frequencies (harmonic, cm-1): 37, 59, 123, 145, 170, 203, 208, 218, 259, 265, 301, 310, 337, 361, 392, 406, 459, 500, 552, 558, 616, 639, 649, 711, 719, 783, 817, 852, 942, 975, 1019, 1065, 1092, 1114, 1152, 1161, 1172, 1221, 1281, 1296, 1352, 1373, 1415, 1443, 1470, 1475, 1495, 1499, 1515, 1533, 1559, 1614, 1628, 1661, 1736, 3009, 3018, 3076, 3085, 3135, 3143, 3198, 3222, 3603, 3644, 3742
Zero-point energy: 119.8 kcal/mol
Entropy at 298.15 K (vibrations below 60 cm^-1 counted as 60): 472.8 J/(mol K)
Rotational constants (GHz): 1.038, 0.508, 0.346